# Enthalpies of homolysis of COc1cnnnc1F, computed (gas phase, 298.15 K, ±0.02 eV)

bond  radicals formed        enthalpy of homolysis (eV)
C-F   COc1[c]nnnc1 + [F]     5.194
C-H   COc1[c]nnnc1F + [H]    4.673
C-O   C[O] + Fc1[c]cnnn1     4.389
C-H   [CH2]Oc1cnnnc1F + [H]  4.325
C-O   [CH3] + [O]c1cnnnc1F   3.122